# Computed conformers of Cc1ccc([C@@H]2C(=O)NC(=O)[C@H]2S)cc1 (isolated molecules, atoms numbered as in the SMILES, hydrogens last, ±0.4 kJ/mol)

| conformer | shape | energy above the lowest (kJ/mol) |
| --- | --- | --- |
| 1 | C4-C5-C6-C7 -131°; C10-C12-S13-H24 -48° | 0.0 |
| 2 | C4-C5-C6-C7 32°; C10-C12-S13-H24 -49° | 0.3 |